Conformers, calculated (gas phase, atoms numbered as in the SMILES, hydrogens last, from a machine-learned potential, ±0.004 eV):

CC(C)(C)[C@@H]1CC[C@@H]2[C@H](C1)C[C@@H](C(=O)COCN)[C@@]2(O)S:

| conformer | shape | energy above the lowest (eV) |
| --- | --- | --- |
| 1 | C1-C2-C5-C6 -64°; C11-C12-C13-O14 6°; C12-C13-C15-O16 7°; C13-C15-O16-C17 -177°; C15-O16-C17-N18 70°; C2 on C5 equatorial; C19 on C8 equatorial; C11 on C9 axial; hydrogen bond O20-H···O16 1.82 Å | 0.000 |
| 2 | C1-C2-C5-C6 -176°; C11-C12-C13-O14 3°; C12-C13-C15-O16 0°; C13-C15-O16-C17 179°; C15-O16-C17-N18 72°; C2 on C5 equatorial; C19 on C8 equatorial; C11 on C9 axial; hydrogen bond O20-H···O16 1.84 Å | 0.102 |
| 3 | C1-C2-C5-C6 -63°; C11-C12-C13-O14 20°; C12-C13-C15-O16 41°; C13-C15-O16-C17 -160°; C15-O16-C17-N18 177°; C2 on C5 equatorial; C19 on C8 equatorial; C11 on C9 axial | 0.157 |
| 4 | C1-C2-C5-C6 -62°; C11-C12-C13-O14 20°; C12-C13-C15-O16 -177°; C13-C15-O16-C17 76°; C15-O16-C17-N18 -179°; C2 on C5 equatorial; C19 on C8 equatorial; C11 on C9 axial | 0.181 |
| 5 | C1-C2-C5-C6 -64°; C11-C12-C13-O14 17°; C12-C13-C15-O16 -173°; C13-C15-O16-C17 70°; C15-O16-C17-N18 63°; C2 on C5 equatorial; C19 on C8 equatorial; C11 on C9 axial | 0.205 |

CC(C)(C)[C@@H]1CC[C@@H]2[C@H](C1)C[C@H](C(=O)COCN)[C@@]2(O)S:

| conformer | shape | energy above the lowest (eV) |
| --- | --- | --- |
| 1 | C1-C2-C5-C6 64°; C11-C12-C13-O14 -28°; C12-C13-C15-O16 178°; C13-C15-O16-C17 -66°; C15-O16-C17-N18 119°; C2 on C5 equatorial; C19 on C8 equatorial; C11 on C9 axial | 0.000 |
| 2 | C1-C2-C5-C6 74°; C11-C12-C13-O14 -100°; C12-C13-C15-O16 0°; C13-C15-O16-C17 -176°; C15-O16-C17-N18 -70°; hydrogen bond O20-H···O14 1.95 Å | 0.007 |
| 3 | C1-C2-C5-C6 -64°; C11-C12-C13-O14 -22°; C12-C13-C15-O16 91°; C13-C15-O16-C17 73°; C15-O16-C17-N18 61°; C2 on C5 equatorial; C19 on C8 equatorial; C11 on C9 axial; hydrogen bond O20-H···O16 1.88 Å | 0.068 |
| 4 | C1-C2-C5-C6 175°; C11-C12-C13-O14 -132°; C12-C13-C15-O16 43°; C13-C15-O16-C17 87°; C15-O16-C17-N18 -66°; C2 on C5 equatorial; C19 on C8 equatorial; C11 on C9 axial; hydrogen bond O20-H···O14 1.89 Å | 0.080 |
| 5 | C1-C2-C5-C6 -47°; C11-C12-C13-O14 164°; C12-C13-C15-O16 -177°; C13-C15-O16-C17 180°; C15-O16-C17-N18 -178° | 0.177 |

CC(C)(C)[C@@H]1CC[C@H]2[C@@H](C1)C[C@@H](C(=O)COCN)[C@@]2(O)S:

| conformer | shape | energy above the lowest (eV) |
| --- | --- | --- |
| 1 | C1-C2-C5-C6 -67°; C11-C12-C13-O14 157°; C12-C13-C15-O16 -171°; C13-C15-O16-C17 -71°; C15-O16-C17-N18 119°; hydrogen bond O20-H···O14 2.16 Å | 0.000 |
| 2 | C1-C2-C5-C6 -56°; C11-C12-C13-O14 163°; C12-C13-C15-O16 72°; C13-C15-O16-C17 77°; C15-O16-C17-N18 -162°; hydrogen bond O20-H···O14 2.14 Å | 0.023 |
| 3 | C1-C2-C5-C6 -174°; C11-C12-C13-O14 168°; C12-C13-C15-O16 -178°; C13-C15-O16-C17 -177°; C15-O16-C17-N18 179°; hydrogen bond O20-H···O14 2.12 Å | 0.101 |
| 4 | C1-C2-C5-C6 -60°; C11-C12-C13-O14 169°; C12-C13-C15-O16 -51°; C13-C15-O16-C17 169°; C15-O16-C17-N18 -65°; hydrogen bond O20-H···O14 2.10 Å | 0.109 |
| 5 | C1-C2-C5-C6 176°; C11-C12-C13-O14 179°; C12-C13-C15-O16 -53°; C13-C15-O16-C17 -61°; C15-O16-C17-N18 -63°; hydrogen bond O20-H···O14 2.04 Å | 0.110 |

CC(C)(C)[C@@H]1CC[C@@H]2[C@@H](CS[C@H]3CCN[C@@H]23)C1:

| conformer | shape | energy above the lowest (eV) |
| --- | --- | --- |
| 1 | C1-C2-C5-C6 64°; C2 on C5 equatorial; C16 on C8 equatorial; C10 on C9 axial; C7 on C8 axial; C17 on C9 equatorial; C13 on C12 equatorial; N15 on C16 axial | 0.000 |
| 2 | C1-C2-C5-C6 -48° | 0.194 |
| 3 | C1-C2-C5-C6 -171° | 0.206 |
| 4 | C1-C2-C5-C6 177° | 0.207 |

CC(C)(C)[C@@H]1CC[C@@H]2[C@H](CS[C@@H]3CCN[C@H]23)C1:

| conformer | shape | energy above the lowest (eV) |
| --- | --- | --- |
| 1 | C1-C2-C5-C6 63°; C2 on C5 equatorial; C16 on C8 equatorial; C10 on C9 equatorial; C7 on C8 equatorial; C17 on C9 equatorial; C13 on C12 equatorial; N15 on C16 axial | 0.000 |
| 2 | C1-C2-C5-C6 -59°; C2 on C5 equatorial; C16 on C8 equatorial; C10 on C9 equatorial; C7 on C8 equatorial; C17 on C9 equatorial; C13 on C12 equatorial; N15 on C16 axial | 0.066 |
| 3 | C1-C2-C5-C6 -57° | 0.244 |

CC(C)(C)[C@@H]1CC[C@@H]2[C@H]3CCCCC[C@]321:

| conformer | shape | energy above the lowest (eV) |
| --- | --- | --- |
| 1 | C1-C2-C5-C6 -47° | 0.000 |
| 2 | C1-C2-C5-C6 -169° | 0.086 |
| 3 | C1-C2-C5-C6 -52° | 0.121 |